# Calculated electron affinities of radicals (isolated molecules, 298.15 K, from a machine-learned potential, ±2 kJ/mol)

radical: anion; electron affinity (kJ/mol)
- C=CC[CH]C(=O)ON=C: C=CC[CH-]C(=O)ON=C; 189.1
- C=NOC(=O)[CH]C#CC: C=NOC(=O)[CH-]C#CC; 193.1
- C#CC[CH]C(=O)ON=C: C#CC[CH-]C(=O)ON=C; 196.6
- [C]#CCCC(=O)ON=C: [C-]#CCCC(=O)ON=C; 314.4